**Bond lengths and angles, computed (isolated molecules, atoms numbered as in the SMILES, hydrogens last)**

CCOC[C@@H](/C=N/O)Oc1c(F)nnn1COCOC:

| bond | length (Å) |
| --- | --- |
| C1-C2 | 1.517 |
| C2-O3 | 1.422 |
| O3-C4 | 1.411 |
| C4-C5 | 1.508 |
| C5-C6 | 1.497 |
| C6=N7 | 1.272 |
| N7-O8 | 1.394 |
| C5-O9 | 1.449 |
| O9-C10 | 1.340 |
| C10:C11 | 1.371 |
| C11-F12 | 1.322 |
| C11:N13 | 1.337 |
| N13:N14 | 1.313 |
| N14:N15 | 1.343 |
| N15-C16 | 1.449 |
| C16-O17 | 1.401 |
| O17-C18 | 1.416 |
| C18-O19 | 1.389 |
| O19-C20 | 1.418 |
| N15:C10 | 1.357 |
| C1-H21 | 1.089 |
| C1-H22 | 1.088 |
| C1-H23 | 1.090 |
| C2-H24 | 1.095 |
| C2-H25 | 1.089 |
| C4-H26 | 1.092 |
| C4-H27 | 1.092 |
| C5-H28 | 1.093 |
| C6-H29 | 1.087 |
| O8-H30 | 0.960 |
| C16-H31 | 1.089 |
| C16-H32 | 1.085 |
| C18-H33 | 1.089 |
| C18-H34 | 1.091 |
| C20-H35 | 1.090 |
| C20-H36 | 1.093 |
| C20-H37 | 1.085 |

| angle | value (degrees) |
| --- | --- |
| C1-C2-O3 | 112.5 |
| C2-O3-C4 | 113.2 |
| O3-C4-C5 | 107.1 |
| C4-C5-C6 | 114.2 |
| C4-C5-O9 | 107.0 |
| C6-C5-O9 | 108.0 |
| C5-C6-N7 | 119.4 |
| C6-N7-O8 | 110.8 |
| C5-O9-C10 | 115.7 |
| O9-C10-C11 | 134.1 |
| O9-C10-N15 | 123.0 |
| C11-C10-N15 | 102.9 |
| C10-C11-F12 | 127.4 |
| C10-C11-N13 | 110.6 |

CCOC[C@@H](/C=N\O)Oc1c(F)nnn1COCOC:

| bond | length (Å) |
| --- | --- |
| C1-C2 | 1.509 |
| C2-O3 | 1.420 |
| O3-C4 | 1.409 |
| C4-C5 | 1.518 |
| C5-C6 | 1.495 |
| C6=N7 | 1.274 |
| N7-O8 | 1.403 |
| C5-O9 | 1.450 |
| O9-C10 | 1.342 |
| C10:C11 | 1.369 |
| C11-F12 | 1.321 |
| C11:N13 | 1.336 |
| N13:N14 | 1.313 |
| N14:N15 | 1.344 |
| N15-C16 | 1.451 |
| C16-O17 | 1.389 |
| O17-C18 | 1.432 |
| C18-O19 | 1.373 |
| O19-C20 | 1.422 |
| N15:C10 | 1.355 |
| C1-H21 | 1.089 |
| C1-H22 | 1.089 |
| C1-H23 | 1.089 |
| C2-H24 | 1.095 |
| C2-H25 | 1.096 |
| C4-H26 | 1.097 |
| C4-H27 | 1.094 |
| C5-H28 | 1.090 |
| C6-H29 | 1.081 |
| O8-H30 | 0.960 |
| C16-H31 | 1.086 |
| C16-H32 | 1.092 |
| C18-H33 | 1.091 |
| C18-H34 | 1.095 |
| C20-H35 | 1.092 |
| C20-H36 | 1.090 |
| C20-H37 | 1.085 |

| angle | value (degrees) |
| --- | --- |
| C1-C2-O3 | 108.0 |
| C2-O3-C4 | 112.6 |
| O3-C4-C5 | 108.0 |
| C4-C5-C6 | 111.7 |
| C4-C5-O9 | 112.2 |
| C6-C5-O9 | 104.3 |
| C5-C6-N7 | 125.4 |
| C6-N7-O8 | 110.8 |
| C5-O9-C10 | 115.8 |
| O9-C10-C11 | 132.6 |
| O9-C10-N15 | 124.4 |
| C11-C10-N15 | 102.9 |
| C10-C11-F12 | 127.3 |
| C10-C11-N13 | 110.7 |

N#C[C@@](O)(Cc1ccc(F)cc1)[C@@H]1CO1:

| bond | length (Å) |
| --- | --- |
| N1#C2 | 1.156 |
| C2-C3 | 1.487 |
| C3-O4 | 1.403 |
| C3-C5 | 1.537 |
| C5-C6 | 1.503 |
| C6:C7 | 1.395 |
| C7:C8 | 1.390 |
| C8:C9 | 1.384 |
| C9-F10 | 1.342 |
| C9:C11 | 1.382 |
| C11:C12 | 1.391 |
| C3-C13 | 1.521 |
| C13-C14 | 1.456 |
| C14-O15 | 1.441 |
| C12:C6 | 1.394 |
| O15-C13 | 1.425 |
| O4-H16 | 0.966 |
| C5-H17 | 1.090 |
| C5-H18 | 1.091 |
| C7-H19 | 1.081 |
| C8-H20 | 1.080 |
| C11-H21 | 1.080 |
| C12-H22 | 1.082 |
| C13-H23 | 1.084 |
| C14-H24 | 1.081 |
| C14-H25 | 1.081 |

| angle | value (degrees) |
| --- | --- |
| N1-C2-C3 | 178.6 |
| C2-C3-O4 | 110.0 |
| C2-C3-C5 | 108.0 |
| C2-C3-C13 | 107.7 |
| O4-C3-C5 | 108.4 |
| O4-C3-C13 | 110.4 |
| C5-C3-C13 | 112.2 |
| C3-C5-C6 | 113.1 |
| C5-C6-C7 | 120.8 |
| C5-C6-C12 | 120.5 |
| C7-C6-C12 | 118.7 |
| C6-C7-C8 | 120.9 |
| C7-C8-C9 | 118.6 |
| C8-C9-F10 | 118.9 |

CC(C)[C@@H](Nc1onnc1O)c1ccccc1:

| bond | length (Å) |
| --- | --- |
| C1-C2 | 1.524 |
| C2-C3 | 1.524 |
| C2-C4 | 1.532 |
| C4-N5 | 1.473 |
| N5-C6 | 1.369 |
| C6:O7 | 1.334 |
| O7:N8 | 1.434 |
| N8:N9 | 1.266 |
| N9:C10 | 1.352 |
| C10-O11 | 1.356 |
| C4-C12 | 1.514 |
| C12:C13 | 1.392 |
| C13:C14 | 1.393 |
| C14:C15 | 1.389 |
| C15:C16 | 1.393 |
| C16:C17 | 1.388 |
| C10:C6 | 1.366 |
| C17:C12 | 1.396 |
| C1-H18 | 1.089 |
| C1-H19 | 1.087 |
| C1-H20 | 1.092 |
| C2-H21 | 1.096 |
| C3-H22 | 1.092 |
| C3-H23 | 1.088 |
| C3-H24 | 1.089 |
| C4-H25 | 1.092 |
| N5-H26 | 1.011 |
| O11-H27 | 0.961 |
| C13-H28 | 1.082 |
| C14-H29 | 1.081 |
| C15-H30 | 1.081 |
| C16-H31 | 1.081 |
| C17-H32 | 1.083 |

| angle | value (degrees) |
| --- | --- |
| C1-C2-C3 | 110.4 |
| C1-C2-C4 | 111.0 |
| C3-C2-C4 | 110.5 |
| C2-C4-N5 | 109.1 |
| C2-C4-C12 | 113.7 |
| N5-C4-C12 | 111.2 |
| C4-N5-C6 | 117.1 |
| N5-C6-O7 | 118.7 |
| N5-C6-C10 | 134.0 |
| O7-C6-C10 | 107.2 |
| C6-O7-N8 | 107.0 |
| O7-N8-N9 | 106.9 |
| N8-N9-C10 | 111.1 |
| N9-C10-O11 | 123.3 |